Bonds broken and formed, calculated (isolated molecules, 298.15 K, bond dissociation enthalpies in kcal/mol, machine-learned potential, ±0.6 kcal/mol):

FCCc1cccc(C(F)(F)F)c1 + hydrogen, [H][H] -> Cc1cccc(C(F)(F)F)c1 + fluoromethane, CF; broken C-C in FCCc1cccc(C(F)(F)F)c1 79.8, H-H in hydrogen, [H][H] 104.1; formed C-H in Cc1cccc(C(F)(F)F)c1 89.9, C-H in fluoromethane, CF 101.0; ΔH 183.9 - 190.9 = -7.0 kcal/mol